## Effects of one substituent, computed (isolated molecules, 298.15 K, ±0.02 eV)

### Bond dissociation enthalpy

substituent,molecule,product,bond dissociation enthalpy (eV)
dihydroxyboryl,OB(O)[SiH2]Cc1ccc(F)cc1,OB(O)[SiH2] + [CH2]c1ccc(F)cc1,3.133
trimethylsilyl,C[Si](C)(C)[SiH2]Cc1ccc(F)cc1,C[Si](C)(C)[SiH2] + [CH2]c1ccc(F)cc1,3.159
formyl,O=C[SiH2]Cc1ccc(F)cc1,O=C[SiH2] + [CH2]c1ccc(F)cc1,3.221
H,Fc1ccc(C[SiH3])cc1,[CH2]c1ccc(F)cc1 + [SiH3],3.251
ethynyl,C#C[SiH2]Cc1ccc(F)cc1,C#C[SiH2] + [CH2]c1ccc(F)cc1,3.292
tert-butyl,CC(C)(C)[SiH2]Cc1ccc(F)cc1,CC(C)(C)[SiH2] + [CH2]c1ccc(F)cc1,3.347
cyanomethyl,N#CC[SiH2]Cc1ccc(F)cc1,N#CC[SiH2] + [CH2]c1ccc(F)cc1,3.462
carboxymethyl,O=C(O)C[SiH2]Cc1ccc(F)cc1,O=C(O)C[SiH2] + [CH2]c1ccc(F)cc1,3.466
fluoro,F[SiH2]Cc1ccc(F)cc1,F[SiH2] + [CH2]c1ccc(F)cc1,3.489

### Imine formation with methylamine with CN

substituent,molecule,product,reaction enthalpy (eV)
4-nitrophenyl,O=CCC([SiH3])Cc1ccc([N+](=O)[O-])cc1,CN=CCC([SiH3])Cc1ccc([N+](=O)[O-])cc1 + O,-0.255
cyano,N#CCC([SiH3])CC=O,CN=CCC([SiH3])CC#N + O,-0.234
cyclopropyl,O=CCC([SiH3])CC1CC1,CN=CCC([SiH3])CC1CC1 + O,-0.191
4-pyridyl,O=CCC([SiH3])Cc1ccncc1,CN=CCC([SiH3])Cc1ccncc1 + O,-0.189
H,CC([SiH3])CC=O,CN=CCC(C)[SiH3] + O,-0.184
methyl,CCC([SiH3])CC=O,CCC([SiH3])CC=NC + O,-0.173
benzyl,O=CCC([SiH3])CCc1ccccc1,CN=CCC([SiH3])CCc1ccccc1 + O,-0.148

### Proton affinity

substituent,molecule,product,proton affinity (eV)
nitro,N#Cc1nc([N+](=O)[O-])cs1,N#Cc1[nH+]c([N+](=O)[O-])cs1,8.205
formyl,N#Cc1nc(C=O)cs1,N#Cc1[nH+]c(C=O)cs1,8.583
hydroxy,N#Cc1nc(O)cs1,N#Cc1[nH+]c(O)cs1,8.642
carboxy,N#Cc1nc(C(=O)O)cs1,N#Cc1[nH+]c(C(=O)O)cs1,8.700
acetyl,CC(=O)c1csc(C#N)n1,CC(=O)c1csc(C#N)[nH+]1,8.755
ethynyl,C#Cc1csc(C#N)n1,C#Cc1csc(C#N)[nH+]1,8.778
vinyl,C=Cc1csc(C#N)n1,C=Cc1csc(C#N)[nH+]1,8.870
methoxy,COc1csc(C#N)n1,COc1csc(C#N)[nH+]1,8.881
acetoxy,CC(=O)Oc1csc(C#N)n1,CC(=O)Oc1csc(C#N)[nH+]1,8.891
amino,N#Cc1nc(N)cs1,N#Cc1[nH+]c(N)cs1,8.891
phenyl,N#Cc1nc(-c2ccccc2)cs1,N#Cc1[nH+]c(-c2ccccc2)cs1,9.026
acetamido,CC(=O)Nc1csc(C#N)n1,CC(=O)Nc1csc(C#N)[nH+]1,9.039